# Computed electron affinities of radicals (isolated molecules, 298.15 K, ±2 kJ/mol)

radical	anion	electron affinity (kJ/mol)
O=C1OC([N+](=O)[O-])C[C]1O	O=C1OC([N+](=O)[O-])C[C-]1O	182.5
O=C1OC([N+](=O)[O-])C[C]1c1ccccc1	O=C1OC([N+](=O)[O-])C[C-]1c1ccccc1	249.4
O=C1OC([N+](=O)[O-])C[C]1Cl	O=C1OC([N+](=O)[O-])C[C-]1Cl	252.1
O=C1OC([N+](=O)[O-])C[C]1Br	O=C1OC([N+](=O)[O-])C[C-]1Br	259.2
O=C1OC(c2ccccc2)C[C]1C(F)(F)F	O=C1OC(c2ccccc2)C[C-]1C(F)(F)F	272.2
[O]C1CC([N+](=O)[O-])OC1=O	O=C1OC([N+](=O)[O-])CC1[O-]	310.8
O=C1OC([N+](=O)[O-])C[C]1C(F)(F)F	O=C1OC([N+](=O)[O-])C[C-]1C(F)(F)F	322.0